Computed tautomers (gas phase, 298.15 K, ±0.2 to 0.6 kcal/mol)

tautomer A             tautomer B             ΔH (A to B) (kcal/mol)  ΔG (A to B) (kcal/mol)  B at equilibrium (%)
NCc1cnc(=S)[nH]c1      NCc1cnc(S)nc1          -6.6                    -6.8                    >99
N=C(O)O                NC(=O)O                -18.4                   -18.7                   >99
COC(O)=C1CC(F)=C(O)O1  COC(=O)C1CC(F)C(=O)O1  -53.5                   -52.0                   >99
COC(=O)C1CC(F)=C(O)O1  COC(=O)C1CC(F)C(=O)O1  -27.7                   -27.3                   >99
COC(O)=C1CC(F)C(=O)O1  COC(=O)C1CC(F)C(=O)O1  -25.6                   -25.0                   >99
COC(=O)N1CCC(CO)C=C1O  COC(=O)N1CCC(CO)CC1=O  -9.9                    -11.0                   >99
COC(O)C(=N)C(=O)OC=CO  COC(=O)C(N)C(=O)OCC=O  -26.0                   -27.0                   >99
COC(=O)C(=N)C(O)OCC=O  COC(=O)C(N)C(=O)OCC=O  -20.0                   -20.9                   >99
COC(O)=C(N)C(=O)OCC=O  COC(=O)C(N)C(=O)OCC=O  -11.3                   -11.8                   >99
COC(=O)C(N)C(=O)OC=CO  COC(=O)C(N)C(=O)OCC=O  -10.3                   -9.8                    >99
C#CCN(C)C(O)=CC(=C)O   C#CCN(C)C(=O)CC(C)=O   -27.1                   -28.4                   >99
C#CCN(C)C(=O)C=C(C)O   C#CCN(C)C(=O)CC(C)=O   1.8                     0.9                     17
C#CCN(C)C(=O)CC(=C)O   C#CCN(C)C(=O)CC(C)=O   -10.6                   -11.4                   >99
C#CCN(C)C(O)=CC(C)=O   C#CCN(C)C(=O)CC(C)=O   -2.4                    -3.1                    >99